Computed conformers (gas phase, atoms numbered as in the SMILES, hydrogens last, from a machine-learned potential, ±0.1 kcal/mol)

OCCCF:

conformer	shape	ΔE (kcal/mol)
1	H6-O1-C2-C3 -173°; O1-C2-C3-C4 64°; C2-C3-C4-F5 65°	0.00
2	H6-O1-C2-C3 51°; O1-C2-C3-C4 -74°; C2-C3-C4-F5 59°	0.01
3	H6-O1-C2-C3 179°; O1-C2-C3-C4 61°; C2-C3-C4-F5 176°	0.89
4	H6-O1-C2-C3 -174°; O1-C2-C3-C4 -176°; C2-C3-C4-F5 -63°	0.94
5	H6-O1-C2-C3 68°; O1-C2-C3-C4 62°; C2-C3-C4-F5 180°	1.16

OCCCS:

conformer	shape	ΔE (kcal/mol)
1	H6-O1-C2-C3 -67°; O1-C2-C3-C4 -54°; C2-C3-C4-S5 -62°; C3-C4-S5-H13 77°	0.00
2	H6-O1-C2-C3 -179°; O1-C2-C3-C4 61°; C2-C3-C4-S5 -179°; C3-C4-S5-H13 -63°	0.17
3	H6-O1-C2-C3 179°; O1-C2-C3-C4 62°; C2-C3-C4-S5 176°; C3-C4-S5-H13 65°	0.22
4	H6-O1-C2-C3 -79°; O1-C2-C3-C4 51°; C2-C3-C4-S5 53°; C3-C4-S5-H13 -179°	0.31
5	H6-O1-C2-C3 68°; O1-C2-C3-C4 60°; C2-C3-C4-S5 -176°; C3-C4-S5-H13 -62°	0.34

OCCCc1ccncc1:

conformer	shape	ΔE (kcal/mol)
1	H11-O1-C2-C3 178°; O1-C2-C3-C4 59°; C2-C3-C4-C5 62°; C3-C4-C5-C6 76°	0.00
2	H11-O1-C2-C3 -180°; O1-C2-C3-C4 -62°; C2-C3-C4-C5 -179°; C3-C4-C5-C6 92°	0.61
3	H11-O1-C2-C3 -70°; O1-C2-C3-C4 -61°; C2-C3-C4-C5 179°; C3-C4-C5-C6 88°	0.94
4	H11-O1-C2-C3 -86°; O1-C2-C3-C4 58°; C2-C3-C4-C5 55°; C3-C4-C5-C6 66°	1.05
5	H11-O1-C2-C3 175°; O1-C2-C3-C4 177°; C2-C3-C4-C5 62°; C3-C4-C5-C6 67°	1.22

OCCOC(F)(F)F:

conformer	shape	ΔE (kcal/mol)
1	H9-O1-C2-C3 59°; O1-C2-C3-O4 -64°; C2-C3-O4-C5 174°; C3-O4-C5-F6 180°	0.00
2	H9-O1-C2-C3 68°; O1-C2-C3-O4 -59°; C2-C3-O4-C5 -67°; C3-O4-C5-F6 79°	1.57
3	H9-O1-C2-C3 -171°; O1-C2-C3-O4 73°; C2-C3-O4-C5 -174°; C3-O4-C5-F6 -57°	2.00
4	H9-O1-C2-C3 -178°; O1-C2-C3-O4 -179°; C2-C3-O4-C5 -179°; C3-O4-C5-F6 61°	2.01
5	H9-O1-C2-C3 -67°; O1-C2-C3-O4 -65°; C2-C3-O4-C5 176°; C3-O4-C5-F6 -60°	2.44